## Conformers, calculated (isolated molecules, atoms numbered as in the SMILES, hydrogens last, ±0.004 eV)

### C=C[C@@H]([SiH3])OC/C=C/c1ccc([N+](=O)[O-])cc1

conformer: shape | energy above the lowest (eV)
1: C1-C2-C3-Si4 106°; C2-C3-O5-C6 68°; C3-O5-C6-C7 -180°; O5-C6-C7-C8 0°; C7-C8-C9-C10 168° | 0.000
2: C1-C2-C3-Si4 109°; C2-C3-O5-C6 73°; C3-O5-C6-C7 83°; O5-C6-C7-C8 7°; C7-C8-C9-C10 -10° | 0.001
3: C1-C2-C3-Si4 -103°; C2-C3-O5-C6 79°; C3-O5-C6-C7 -178°; O5-C6-C7-C8 125°; C7-C8-C9-C10 -168° | 0.010
4: C1-C2-C3-Si4 108°; C2-C3-O5-C6 67°; C3-O5-C6-C7 174°; O5-C6-C7-C8 126°; C7-C8-C9-C10 -170° | 0.022
5: C1-C2-C3-Si4 -112°; C2-C3-O5-C6 147°; C3-O5-C6-C7 -79°; O5-C6-C7-C8 -6°; C7-C8-C9-C10 -169° | 0.023

### C=C[C@@H]([SiH3])OC/C=C\c1ccc([N+](=O)[O-])cc1

1: C1-C2-C3-Si4 108°; C2-C3-O5-C6 71°; C3-O5-C6-C7 -177°; O5-C6-C7-C8 -93°; C7-C8-C9-C10 37° | 0.000
2: C1-C2-C3-Si4 108°; C2-C3-O5-C6 69°; C3-O5-C6-C7 -178°; O5-C6-C7-C8 -95°; C7-C8-C9-C10 39° | 0.000
3: C1-C2-C3-Si4 108°; C2-C3-O5-C6 66°; C3-O5-C6-C7 179°; O5-C6-C7-C8 147°; C7-C8-C9-C10 34° | 0.024
4: C1-C2-C3-Si4 109°; C2-C3-O5-C6 66°; C3-O5-C6-C7 67°; O5-C6-C7-C8 27°; C7-C8-C9-C10 42° | 0.037
5: C1-C2-C3-Si4 -113°; C2-C3-O5-C6 152°; C3-O5-C6-C7 -72°; O5-C6-C7-C8 133°; C7-C8-C9-C10 41° | 0.073

### C=C/C=C\CO[C@@H](C=C)C(N)=O

1: C1-C2-C3-C4 178°; C3-C4-C5-O6 129°; C4-C5-O6-C7 174°; C5-O6-C7-C8 69°; O6-C7-C8-C9 -125° | 0.000
2: C1-C2-C3-C4 -179°; C3-C4-C5-O6 -122°; C4-C5-O6-C7 173°; C5-O6-C7-C8 160°; O6-C7-C8-C9 141° | 0.007
3: C1-C2-C3-C4 179°; C3-C4-C5-O6 123°; C4-C5-O6-C7 173°; C5-O6-C7-C8 159°; O6-C7-C8-C9 139° | 0.038
4: C1-C2-C3-C4 179°; C3-C4-C5-O6 -51°; C4-C5-O6-C7 -67°; C5-O6-C7-C8 157°; O6-C7-C8-C9 137° | 0.045
5: C1-C2-C3-C4 -176°; C3-C4-C5-O6 -2°; C4-C5-O6-C7 168°; C5-O6-C7-C8 158°; O6-C7-C8-C9 139° | 0.062

### C=C/C=C/CO[C@@H](C=C)C=O

1: C1-C2-C3-C4 180°; C3-C4-C5-O6 119°; C4-C5-O6-C7 -73°; C5-O6-C7-C8 168°; O6-C7-C8-C9 4° | 0.000
2: C1-C2-C3-C4 -178°; C3-C4-C5-O6 -113°; C4-C5-O6-C7 70°; C5-O6-C7-C8 159°; O6-C7-C8-C9 3° | 0.003
3: C1-C2-C3-C4 -179°; C3-C4-C5-O6 -7°; C4-C5-O6-C7 -80°; C5-O6-C7-C8 160°; O6-C7-C8-C9 2° | 0.012
4: C1-C2-C3-C4 180°; C3-C4-C5-O6 121°; C4-C5-O6-C7 174°; C5-O6-C7-C8 168°; O6-C7-C8-C9 4° | 0.027
5: C1-C2-C3-C4 180°; C3-C4-C5-O6 122°; C4-C5-O6-C7 -68°; C5-O6-C7-C8 169°; O6-C7-C8-C9 -140° | 0.042

### C=C/C=C/CO[C@@H](C=C)CC

1: C1-C2-C3-C4 -180°; C3-C4-C5-O6 1°; C4-C5-O6-C7 -179°; C5-O6-C7-C8 72°; O6-C7-C8-C9 -122° | 0.000
2: C1-C2-C3-C4 -180°; C3-C4-C5-O6 -120°; C4-C5-O6-C7 68°; C5-O6-C7-C8 67°; O6-C7-C8-C9 -127° | 0.015
3: C1-C2-C3-C4 -180°; C3-C4-C5-O6 125°; C4-C5-O6-C7 174°; C5-O6-C7-C8 68°; O6-C7-C8-C9 -121° | 0.019
4: C1-C2-C3-C4 179°; C3-C4-C5-O6 8°; C4-C5-O6-C7 81°; C5-O6-C7-C8 73°; O6-C7-C8-C9 -123° | 0.040
5: C1-C2-C3-C4 -179°; C3-C4-C5-O6 125°; C4-C5-O6-C7 174°; C5-O6-C7-C8 68°; O6-C7-C8-C9 -125° | 0.045

### C=C/C=C\CO[C@@H](C=C)CC

1: C1-C2-C3-C4 180°; C3-C4-C5-O6 -119°; C4-C5-O6-C7 73°; C5-O6-C7-C8 71°; O6-C7-C8-C9 -126° | 0.000
2: C1-C2-C3-C4 178°; C3-C4-C5-O6 137°; C4-C5-O6-C7 -180°; C5-O6-C7-C8 71°; O6-C7-C8-C9 -122° | 0.050
3: C1-C2-C3-C4 179°; C3-C4-C5-O6 4°; C4-C5-O6-C7 179°; C5-O6-C7-C8 72°; O6-C7-C8-C9 -123° | 0.077
4: C1-C2-C3-C4 -179°; C3-C4-C5-O6 -125°; C4-C5-O6-C7 -175°; C5-O6-C7-C8 71°; O6-C7-C8-C9 -126° | 0.084
5: C1-C2-C3-C4 180°; C3-C4-C5-O6 121°; C4-C5-O6-C7 -66°; C5-O6-C7-C8 112°; O6-C7-C8-C9 5° | 0.096